## Conformers, computed (gas phase, atoms numbered as in the SMILES, hydrogens last, from a machine-learned potential, ±0.1 kcal/mol)

### C[C@@H]1C[C@@H](CO)C[C@]1(CCO)N[C@@H]1CNC[C@@H](C=O)C1

conformer: shape | relative energy (kcal/mol)
1: C3-C4-C5-O6 -177°; C4-C5-O6-H30 -66°; C7-C8-C9-C10 169°; C8-C9-C10-O11 60°; C9-C10-O11-H37 -36°; N12 on C13 equatorial; C18 on C17 axial; hydrogen bond O11-H···N12 1.95 Å | 0.00
2: C3-C4-C5-O6 -62°; C4-C5-O6-H30 -66°; C7-C8-C9-C10 178°; C8-C9-C10-O11 56°; C9-C10-O11-H37 -36°; hydrogen bond O11-H···N12 1.89 Å | 4.24
3: C3-C4-C5-O6 178°; C4-C5-O6-H30 -179°; C7-C8-C9-C10 67°; C8-C9-C10-O11 88°; C9-C10-O11-H37 -63°; N12 on C13 equatorial; C18 on C17 axial | 4.41
4: C3-C4-C5-O6 178°; C4-C5-O6-H30 62°; C7-C8-C9-C10 -39°; C8-C9-C10-O11 80°; C9-C10-O11-H37 -179°; N12 on C13 equatorial; C18 on C17 axial | 5.05
5: C3-C4-C5-O6 63°; C4-C5-O6-H30 -180°; C7-C8-C9-C10 -64°; C8-C9-C10-O11 178°; C9-C10-O11-H37 -58°; N12 on C13 axial; C18 on C17 equatorial | 5.09

### CC(=O)Nc1cc2ccc(CO)cc2o1

1: C1-C2-N4-C5 179°; C2-N4-C5-C6 1°; C9-C10-C11-O12 55°; C10-C11-O12-H25 52° | 0.00
2: C1-C2-N4-C5 -178°; C2-N4-C5-C6 0°; C9-C10-C11-O12 176°; C10-C11-O12-H25 179° | 0.80
3: C1-C2-N4-C5 178°; C2-N4-C5-C6 1°; C9-C10-C11-O12 37°; C10-C11-O12-H25 -171° | 1.36
4: C1-C2-N4-C5 0°; C2-N4-C5-C6 0°; C9-C10-C11-O12 54°; C10-C11-O12-H25 52° | 2.37
5: C1-C2-N4-C5 1°; C2-N4-C5-C6 2°; C9-C10-C11-O12 -175°; C10-C11-O12-H25 -178° | 3.11

### CS[C@@H]1C=C1C#N

1: C1-S2-C3-C4 148° | 0.00
2: C1-S2-C3-C4 -97° | 0.77
3: C1-S2-C3-C4 -90° | 0.78

### O=C(Cc1cccs1)/N=C/B(O)O

1: O1-C2-C3-C4 124°; C2-C3-C4-C5 109°; O1-C2-N9-C10 -74°; N9-C10-B11-O12 179°; C10-B11-O12-H20 -180° | 0.00
2: O1-C2-C3-C4 -129°; C2-C3-C4-C5 -109°; O1-C2-N9-C10 67°; N9-C10-B11-O12 -180°; C10-B11-O12-H20 -180° | 0.01
3: O1-C2-C3-C4 -102°; C2-C3-C4-C5 81°; O1-C2-N9-C10 -50°; N9-C10-B11-O12 -180°; C10-B11-O12-H20 179° | 1.01
4: O1-C2-C3-C4 104°; C2-C3-C4-C5 -92°; O1-C2-N9-C10 49°; N9-C10-B11-O12 0°; C10-B11-O12-H20 0°; hydrogen bond O12-H···N9 2.30 Å | 1.02
5: O1-C2-C3-C4 123°; C2-C3-C4-C5 106°; O1-C2-N9-C10 -72°; N9-C10-B11-O12 179°; C10-B11-O12-H20 0° | 2.53

### O=C(Cc1cccs1)/N=C\B(O)O

1: O1-C2-C3-C4 12°; C2-C3-C4-C5 -104°; O1-C2-N9-C10 -63°; N9-C10-B11-O12 -152°; C10-B11-O12-H20 -179°; hydrogen bond O13-H···O1 1.90 Å | 0.00
2: O1-C2-C3-C4 -114°; C2-C3-C4-C5 88°; O1-C2-N9-C10 62°; N9-C10-B11-O12 56°; C10-B11-O12-H20 -4° | 2.90
3: O1-C2-C3-C4 -107°; C2-C3-C4-C5 97°; O1-C2-N9-C10 48°; N9-C10-B11-O12 69°; C10-B11-O12-H20 -179° | 3.60
4: O1-C2-C3-C4 77°; C2-C3-C4-C5 109°; O1-C2-N9-C10 77°; N9-C10-B11-O12 -153°; C10-B11-O12-H20 180° | 6.13

### Nc1ccncc1O[C@@H]1C[C@@H]1OCc1ccc2ccccc2c1

1: H24-N1-C2-C3 -27°; C6-C7-O8-C9 4°; C7-O8-C9-C10 167°; C10-C11-O12-C13 -149°; C11-O12-C13-C14 132° | 0.00
2: H24-N1-C2-C3 -160°; C6-C7-O8-C9 6°; C7-O8-C9-C10 158°; C10-C11-O12-C13 -159°; C11-O12-C13-C14 131° | 0.27
3: H24-N1-C2-C3 162°; C6-C7-O8-C9 17°; C7-O8-C9-C10 144°; C10-C11-O12-C13 -169°; C11-O12-C13-C14 144° | 0.56
4: H24-N1-C2-C3 25°; C6-C7-O8-C9 -5°; C7-O8-C9-C10 -77°; C10-C11-O12-C13 -145°; C11-O12-C13-C14 146° | 0.84
5: H24-N1-C2-C3 164°; C6-C7-O8-C9 6°; C7-O8-C9-C10 155°; C10-C11-O12-C13 -162°; C11-O12-C13-C14 131° | 1.20